**Conformers (computed, gas phase, atoms numbered as in the SMILES, hydrogens last, ±0.4 kJ/mol)**

CC(=O)Oc1cccc(C(=O)OCC#N)c1

{"conformer": "1", "shape": "C1-C2-O4-C5 180°; C2-O4-C5-C6 -56°; C8-C9-C10-O11 180°; C9-C10-O12-C13 -179°; C10-O12-C13-C14 177°", "energy_above_the_lowest_kj_per_mol": 0.00}
{"conformer": "2", "shape": "C1-C2-O4-C5 -178°; C2-O4-C5-C6 -118°; C8-C9-C10-O11 2°; C9-C10-O12-C13 -180°; C10-O12-C13-C14 -177°", "energy_above_the_lowest_kj_per_mol": 0.41}
{"conformer": "3", "shape": "C1-C2-O4-C5 -179°; C2-O4-C5-C6 -126°; C8-C9-C10-O11 -2°; C9-C10-O12-C13 179°; C10-O12-C13-C14 -79°", "energy_above_the_lowest_kj_per_mol": 0.46}
{"conformer": "4", "shape": "C1-C2-O4-C5 -179°; C2-O4-C5-C6 -97°; C8-C9-C10-O11 -177°; C9-C10-O12-C13 180°; C10-O12-C13-C14 180°", "energy_above_the_lowest_kj_per_mol": 1.00}
{"conformer": "5", "shape": "C1-C2-O4-C5 179°; C2-O4-C5-C6 -59°; C8-C9-C10-O11 179°; C9-C10-O12-C13 179°; C10-O12-C13-C14 -79°", "energy_above_the_lowest_kj_per_mol": 1.04}

CC(=O)[C@](O)(C#N)CC#N

{"conformer": "1", "shape": "C1-C2-C4-O5 -175°; C2-C4-O5-H14 -6°; C2-C4-C8-C9 -52°; hydrogen bond O5-H···O3 1.94 Å", "energy_above_the_lowest_kj_per_mol": 0.00}
{"conformer": "2", "shape": "C1-C2-C4-O5 177°; C2-C4-O5-H14 -2°; C2-C4-C8-C9 68°; hydrogen bond O5-H···O3 1.91 Å", "energy_above_the_lowest_kj_per_mol": 2.77}
{"conformer": "3", "shape": "C1-C2-C4-O5 163°; C2-C4-O5-H14 9°; C2-C4-C8-C9 67°; hydrogen bond O5-H···O3 1.93 Å", "energy_above_the_lowest_kj_per_mol": 3.14}
{"conformer": "4", "shape": "C1-C2-C4-O5 -178°; C2-C4-O5-H14 -6°; C2-C4-C8-C9 -177°; hydrogen bond O5-H···O3 1.95 Å", "energy_above_the_lowest_kj_per_mol": 9.18}
{"conformer": "5", "shape": "C1-C2-C4-O5 39°; C2-C4-O5-H14 73°; C2-C4-C8-C9 -71°", "energy_above_the_lowest_kj_per_mol": 13.90}

CS(=O)(=O)[C@H]1C[C@H](C(F)(F)F)C(=O)O1

{"conformer": "1", "shape": "C1-S2-C5-C6 -171°; C6-C7-C8-F9 56°", "energy_above_the_lowest_kj_per_mol": 0.00}
{"conformer": "2", "shape": "C1-S2-C5-C6 -171°; C6-C7-C8-F9 63°", "energy_above_the_lowest_kj_per_mol": 8.29}
{"conformer": "3", "shape": "C1-S2-C5-C6 -74°; C6-C7-C8-F9 -176°", "energy_above_the_lowest_kj_per_mol": 19.87}
{"conformer": "4", "shape": "C1-S2-C5-C6 72°; C6-C7-C8-F9 177°", "energy_above_the_lowest_kj_per_mol": 20.48}
{"conformer": "5", "shape": "C1-S2-C5-C6 66°; C6-C7-C8-F9 64°", "energy_above_the_lowest_kj_per_mol": 27.60}

C=C(C)C[C@H](F)CN

{"conformer": "1", "shape": "C1-C2-C4-C5 -119°; C2-C4-C5-F6 178°; C4-C5-C7-N8 56°; C5-C7-N8-H19 -67°", "energy_above_the_lowest_kj_per_mol": 0.00}
{"conformer": "2", "shape": "C1-C2-C4-C5 -116°; C2-C4-C5-F6 -177°; C4-C5-C7-N8 176°; C5-C7-N8-H19 -52°", "energy_above_the_lowest_kj_per_mol": 0.27}
{"conformer": "3", "shape": "C1-C2-C4-C5 -111°; C2-C4-C5-F6 -72°; C4-C5-C7-N8 176°; C5-C7-N8-H19 64°", "energy_above_the_lowest_kj_per_mol": 0.91}
{"conformer": "4", "shape": "C1-C2-C4-C5 79°; C2-C4-C5-F6 -178°; C4-C5-C7-N8 56°; C5-C7-N8-H19 61°", "energy_above_the_lowest_kj_per_mol": 1.08}
{"conformer": "5", "shape": "C1-C2-C4-C5 -111°; C2-C4-C5-F6 -70°; C4-C5-C7-N8 -179°; C5-C7-N8-H19 -63°", "energy_above_the_lowest_kj_per_mol": 1.30}

C=CCc1ncccc1N(C)C

{"conformer": "1", "shape": "C1-C2-C3-C4 -132°; C2-C3-C4-N5 -69°; C8-C9-N10-C11 -20°", "energy_above_the_lowest_kj_per_mol": 0.00}
{"conformer": "2", "shape": "C1-C2-C3-C4 2°; C2-C3-C4-N5 -76°; C8-C9-N10-C11 -19°", "energy_above_the_lowest_kj_per_mol": 2.10}
{"conformer": "3", "shape": "C1-C2-C3-C4 124°; C2-C3-C4-N5 46°; C8-C9-N10-C11 -19°", "energy_above_the_lowest_kj_per_mol": 3.44}
{"conformer": "4", "shape": "C1-C2-C3-C4 -115°; C2-C3-C4-N5 102°; C8-C9-N10-C11 -28°", "energy_above_the_lowest_kj_per_mol": 5.61}

CC(=O)Oc1cccc(/C=C/CS(C)(=O)=O)c1

{"conformer": "1", "shape": "C1-C2-O4-C5 179°; C2-O4-C5-C6 -125°; C8-C9-C10-C11 -14°; C10-C11-C12-S13 -115°; C11-C12-S13-C14 65°", "energy_above_the_lowest_kj_per_mol": 0.00}
{"conformer": "2", "shape": "C1-C2-O4-C5 -180°; C2-O4-C5-C6 62°; C8-C9-C10-C11 172°; C10-C11-C12-S13 -116°; C11-C12-S13-C14 64°", "energy_above_the_lowest_kj_per_mol": 0.08}
{"conformer": "3", "shape": "C1-C2-O4-C5 -180°; C2-O4-C5-C6 -62°; C8-C9-C10-C11 168°; C10-C11-C12-S13 -116°; C11-C12-S13-C14 66°", "energy_above_the_lowest_kj_per_mol": 0.43}
{"conformer": "4", "shape": "C1-C2-O4-C5 179°; C2-O4-C5-C6 -63°; C8-C9-C10-C11 175°; C10-C11-C12-S13 -116°; C11-C12-S13-C14 64°", "energy_above_the_lowest_kj_per_mol": 0.46}
{"conformer": "5", "shape": "C1-C2-O4-C5 178°; C2-O4-C5-C6 -62°; C8-C9-C10-C11 -14°; C10-C11-C12-S13 -116°; C11-C12-S13-C14 65°", "energy_above_the_lowest_kj_per_mol": 0.96}